Electron affinities of radicals (calculated, isolated molecules, 298.15 K, from a machine-learned potential, ±0.02 eV):

radical: anion | electron affinity (eV)
- [CH2]C(=O)Nc1cccnc1N(C)C: [CH2-]C(=O)Nc1cccnc1N(C)C | 1.996
- [CH2]C(=O)Nc1ncccc1-c1ccccc1: [CH2-]C(=O)Nc1ncccc1-c1ccccc1 | 2.043
- [CH2]C(=O)Nc1cccnc1Cc1ccccc1: [CH2-]C(=O)Nc1cccnc1Cc1ccccc1 | 2.054
- [CH2]C(=O)Nc1cccnc1C: [CH2-]C(=O)Nc1cccnc1C | 2.082
- [CH2]C(=O)Nc1cccnc1-c1ccccc1: [CH2-]C(=O)Nc1cccnc1-c1ccccc1 | 2.117
- [CH2]C(=O)Nc1cccnc1C1CC1: [CH2-]C(=O)Nc1cccnc1C1CC1 | 2.153
- [CH2]C(=O)Nc1cccnc1NC(C)=O: [CH2-]C(=O)Nc1cccnc1NC(C)=O | 2.240
- [CH2]C(=O)Nc1cccnc1C=O: [CH2-]C(=O)Nc1cccnc1C=O | 2.277
- [CH2]C(=O)Nc1cccnc1C(=O)O: [CH2-]C(=O)Nc1cccnc1C(=O)O | 2.294
- CC(=O)[N]c1cccnc1N(C)C: CC(=O)[N-]c1cccnc1N(C)C | 2.577
- [CH2]C(=O)Nc1ncccc1NC(C)=O: [CH2-]C(=O)Nc1ncccc1NC(C)=O | 2.598
- C=Cc1ncccc1[S]: C=Cc1ncccc1[S-] | 2.657
- CC(=O)[N]c1ncccc1-c1ccccc1: CC(=O)[N-]c1ncccc1-c1ccccc1 | 2.800
- CC(=O)[N]c1cccnc1C1CC1: CC(=O)[N-]c1cccnc1C1CC1 | 2.830
- CC(=O)[N]c1cccnc1C: CC(=O)[N-]c1cccnc1C | 2.855
- CC(=O)[N]c1cccnc1-c1ccccc1: CC(=O)[N-]c1cccnc1-c1ccccc1 | 2.961
- CC(=O)[N]c1cccnc1Cc1ccccc1: CC(=O)[N-]c1cccnc1Cc1ccccc1 | 2.984
- CC(=O)[N]c1ncccc1NC(C)=O: CC(=O)[N-]c1ncccc1NC(C)=O | 3.041
- CC(=O)[N]c1cccnc1C=O: CC(=O)[N-]c1cccnc1C=O | 3.162
- CC(=O)[N]c1cccnc1NC(C)=O: CC(=O)[N-]c1cccnc1NC(C)=O | 3.164
- CC(=O)[N]c1cccnc1C(=O)O: CC(=O)[N-]c1cccnc1C(=O)O | 3.324
- CC(=O)Nc1cccnc1C([O])=O: CC(=O)Nc1cccnc1C(=O)[O-] | 4.146